Vibrations (computed, isolated molecules, harmonic)

**OC[C@@]1(Cl)N[C@@](O)(CN[C@@H]2CO2)[C@H](F)[C@H](F)O1, C8H13ClF2N2O4**

Vibrational wavenumbers, cm⁻¹: 46, 70, 85, 90, 110, 121, 134, 176, 178, 200, 234, 269, 296, 306, 317, 326, 342, 385, 408, 432, 448, 459, 488, 507, 523, 562, 564, 592, 680, 707, 739, 801, 810, 874, 900, 917, 937, 956, 985, 1016, 1056, 1091, 1106, 1111, 1125, 1142, 1157, 1166, 1170, 1180, 1196, 1215, 1220, 1267, 1309, 1313, 1315, 1344, 1369, 1388, 1395, 1415, 1421, 1425, 1440, 1443, 1489, 1501, 1501, 1516, 1533, 2998, 3066, 3105, 3111, 3114, 3115, 3129, 3129, 3209, 3544, 3594, 3756, 3788
Zero-point energy: 6.322 eV
Entropy at 298.15 K (vibrations below 60 cm^-1 counted as 60): 538.8 J/(mol K)
Rotational constants (GHz): 0.544, 0.376, 0.328

**OC[C@@]1(F)CSC[C@@H]1NN/C=N/O, C6H12FN3O2S**

Vibrational wavenumbers, cm⁻¹: 41, 48, 97, 125, 139, 161, 201, 203, 251, 272, 284, 329, 346, 373, 410, 453, 462, 508, 564, 600, 620, 661, 747, 755, 770, 801, 857, 883, 933, 946, 952, 996, 1050, 1066, 1088, 1098, 1129, 1138, 1157, 1208, 1226, 1242, 1248, 1286, 1294, 1310, 1359, 1397, 1401, 1427, 1446, 1478, 1480, 1494, 1510, 1543, 1714, 3035, 3042, 3071, 3080, 3109, 3134, 3141, 3156, 3463, 3565, 3775, 3851
Zero-point energy: 5.455 eV
Entropy at 298.15 K (vibrations below 60 cm^-1 counted as 60): 479.2 J/(mol K)
Rotational constants (GHz): 0.995, 0.469, 0.386

**OC[C@@]1(F)CSC[C@H]1NN/C=N\O, C6H12FN3O2S**

Vibrational wavenumbers, cm⁻¹: 32, 58, 66, 85, 118, 136, 190, 210, 231, 299, 321, 333, 347, 364, 378, 396, 477, 520, 562, 596, 641, 668, 734, 741, 754, 824, 867, 884, 903, 915, 923, 950, 1013, 1051, 1069, 1098, 1131, 1146, 1188, 1214, 1226, 1248, 1260, 1273, 1284, 1304, 1336, 1343, 1362, 1398, 1438, 1470, 1481, 1494, 1494, 1546, 1735, 3022, 3067, 3081, 3120, 3132, 3138, 3139, 3235, 3447, 3562, 3834, 3865
Zero-point energy: 5.441 eV
Entropy at 298.15 K (vibrations below 60 cm^-1 counted as 60): 490.1 J/(mol K)
Rotational constants (GHz): 1.023, 0.409, 0.324

**OC[C@@]1(NC/C=N/O)CC[C@@H](OC(F)(F)F)[C@H]1NCn1cnnn1, C11H18F3N7O3**

Vibrational wavenumbers, cm⁻¹: 24, 29, 34, 36, 40, 62, 73, 83, 98, 118, 130, 156, 167, 181, 198, 213, 225, 252, 280, 303, 327, 347, 352, 371, 401, 429, 442, 464, 489, 509, 530, 563, 578, 586, 616, 623, 638, 666, 671, 708, 729, 749, 755, 804, 819, 846, 852, 865, 883, 936, 941, 961, 980, 982, 1000, 1010, 1027, 1043, 1051, 1076, 1086, 1090, 1112, 1121, 1133, 1160, 1176, 1179, 1180, 1183, 1214, 1236, 1240, 1258, 1264, 1280, 1288, 1292, 1301, 1320, 1324, 1330, 1338, 1342, 1377, 1386, 1398, 1413, 1416, 1438, 1442, 1450, 1458, 1485, 1485, 1487, 1500, 1505, 1510, 1519, 1522, 1708, 2937, 3036, 3037, 3052, 3078, 3089, 3100, 3101, 3129, 3132, 3135, 3137, 3164, 3284, 3513, 3516, 3716, 3836
Zero-point energy: 9.005 eV
Entropy at 298.15 K (vibrations below 60 cm^-1 counted as 60): 664.6 J/(mol K)
Rotational constants (GHz): 0.267, 0.170, 0.122